## Tautomeric equilibria, computed (gas phase, 298.15 K, machine-learned potential, ±0.6 kcal/mol)

{"tautomer_a": "CC(=O)C1CCN([N+](=O)[O-])C1", "tautomer_b": "CC(O)=C1CCN([N+](=O)[O-])C1", "delta_h_a_to_b_kcal_per_mol": 9.0, "delta_g_a_to_b_kcal_per_mol": 9.2}
{"tautomer_a": "CC(=O)C1CCN([N+](=O)[O-])C1", "tautomer_b": "C=C(O)C1CCN([N+](=O)[O-])C1", "delta_h_a_to_b_kcal_per_mol": 10.1, "delta_g_a_to_b_kcal_per_mol": 10.9}
{"tautomer_a": "CSc1cccc(C(=O)NCNC(C)=O)c1", "tautomer_b": "C=C(O)NCNC(=O)c1cccc(SC)c1", "delta_h_a_to_b_kcal_per_mol": 27.5, "delta_g_a_to_b_kcal_per_mol": 27.7}
{"tautomer_a": "CSc1cccc(C(=O)NCNC(C)=O)c1", "tautomer_b": "CSc1cccc(C(O)=NCN=C(C)O)c1", "delta_h_a_to_b_kcal_per_mol": 25.7, "delta_g_a_to_b_kcal_per_mol": 27.0}
{"tautomer_a": "CSc1cccc(C(=O)NCNC(C)=O)c1", "tautomer_b": "CSc1cccc(C(=O)NCN=C(C)O)c1", "delta_h_a_to_b_kcal_per_mol": 13.4, "delta_g_a_to_b_kcal_per_mol": 14.2}
{"tautomer_a": "CSc1cccc(C(=O)NCNC(C)=O)c1", "tautomer_b": "C=C(O)NCN=C(O)c1cccc(SC)c1", "delta_h_a_to_b_kcal_per_mol": 39.0, "delta_g_a_to_b_kcal_per_mol": 40.2}
{"tautomer_a": "C#CC(N)C(=O)OCOC", "tautomer_b": "C#CC(=N)C(O)OCOC", "delta_h_a_to_b_kcal_per_mol": 14.0, "delta_g_a_to_b_kcal_per_mol": 14.5}
{"tautomer_a": "C#CC(N)C(=O)OCOC", "tautomer_b": "C#CC(N)=C(O)OCOC", "delta_h_a_to_b_kcal_per_mol": 16.7, "delta_g_a_to_b_kcal_per_mol": 16.9}